**Calculated conformers of C#CC/C=C(\O)Cc1cccs1 (gas phase, atoms numbered as in the SMILES, hydrogens last, from a machine-learned potential, ±0.004 eV)**

conformer,shape,relative energy (eV)
1,C2-C3-C4-C5 31°; C4-C5-O6-H17 -11°; C4-C5-C7-C8 -5°; C5-C7-C8-C9 96°,0.000
2,C2-C3-C4-C5 133°; C4-C5-O6-H17 -159°; C4-C5-C7-C8 129°; C5-C7-C8-C9 107°,0.028
3,C2-C3-C4-C5 124°; C4-C5-O6-H17 162°; C4-C5-C7-C8 -129°; C5-C7-C8-C9 -107°,0.034
4,C2-C3-C4-C5 132°; C4-C5-O6-H17 -159°; C4-C5-C7-C8 126°; C5-C7-C8-C9 -73°,0.059
5,C2-C3-C4-C5 129°; C4-C5-O6-H17 162°; C4-C5-C7-C8 -127°; C5-C7-C8-C9 77°,0.070